# Bond dissociation enthalpies of C=CC1CCCC(C(C)(C)C)N1 (calculated, isolated molecules, 298.15 K, ±0.5 kcal/mol)

bond: radicals formed | bond dissociation enthalpy (kcal/mol)
- C-H: [CH]=CC1CCCC(C(C)(C)C)N1 + hydrogen atom ([H]) | 111.4
- C-H: C=[C]C1CCCC(C(C)(C)C)N1 + hydrogen atom ([H]) | 109.2
- C-H: [CH2]C(C)(C)C1CCCC(C=C)N1 + hydrogen atom ([H]) | 101.2
- C-H: C=CC1[CH]CCC(C(C)(C)C)N1 + hydrogen atom ([H]) | 100.9
- C-H: C=CC1CC[CH]C(C(C)(C)C)N1 + hydrogen atom ([H]) | 99.8
- C-H: C=CC1C[CH]CC(C(C)(C)C)N1 + hydrogen atom ([H]) | 99.0
- N-H: C=CC1CCCC(C(C)(C)C)[N]1 + hydrogen atom ([H]) | 94.5
- C-C: vinyl radical ([CH]=C) + CC(C)(C)C1CCC[CH]N1 | 94.1
- C-H: C=CC1CCC[C](C(C)(C)C)N1 + hydrogen atom ([H]) | 91.4
- C-C: C=CC1CCCC([C](C)C)N1 + methyl radical ([CH3]) | 86.9
- C-C: C=CC1CCC[CH]N1 + tert-butyl radical (C[C](C)C) | 78.6
- C-H: C=C[C]1CCCC(C(C)(C)C)N1 + hydrogen atom ([H]) | 77.6